## Computed geometry (isolated molecules, Å, at the energy minimum)

17
C5H7ClF4
H -0.1117 0.6519 -1.0814
H 2.0195 -2.3370 -1.4997
C -0.3118 0.8122 1.0549
C 1.1626 -1.6683 -1.5326
C 1.0102 -0.9187 -0.2261
Cl 0.8854 -2.1648 1.0551
H -0.4532 0.1720 1.9238
F 1.3659 -0.7490 -2.5483
H 1.9202 -0.3593 -0.0165
H 0.2586 -2.2338 -1.7569
H -1.0982 -0.6151 -0.3552
F -1.3588 2.6410 -0.0011
H 0.5861 1.4091 1.2148
F -2.6368 1.1267 0.8435
C -0.2011 -0.0101 -0.2190
C -1.4713 1.7664 1.0080
F -1.5657 2.4770 2.1368

Structure: FC[C@H](Cl)CCC(F)(F)F

16
C8H6N2
C -1.4288 2.2026 3.4084
H -0.3864 -1.7208 -1.5498
H 1.3630 0.5785 -0.3927
C 1.4292 -2.1978 -3.4117
H -2.3512 0.5814 2.3540
C -1.4730 1.2116 2.3844
H 2.3449 -0.5713 -2.3590
H 0.3920 1.7103 1.5555
C 1.4710 -1.2076 -2.3867
C 0.4746 -1.0661 -1.4923
N 1.4074 -2.9997 -4.2482
C 0.4985 -0.0741 -0.4469
C -0.4735 1.0617 1.4949
C -0.4987 0.0690 0.4502
N -1.4049 3.0051 4.2444
H -1.3640 -0.5826 0.3955

Structure: N#C/C=C/C=C/C=C/C#N